Isomers, computed (gas phase, 298.15 K)

C7H4O2S (±0.5 kcal/mol)

| isomer | ΔH relative to the lowest isomer listed (kcal/mol) |
| --- | --- |
| C#Cc1ccc(C(=O)O)s1 | 0.0 |
| C#Cc1cscc1C(=O)O | 1.4 |

C8H10N2O2 (±0.2 kcal/mol)

| isomer | ΔH relative to the lowest isomer listed (kcal/mol) |
| --- | --- |
| CC(=O)N[C@@H]1CC[C@@H](C#N)C1=O | 0.0 |
| CC(=O)N[C@@H]1CC[C@H](C#N)C1=O | 0.9 |